Calculated positions (Å) and forces (eV/Å, ±0.009), one bond to hydrogen stretched or pressed. Atoms in the order of the SMILES, hydrogens last

molecule	bond	relaxed length (Å)	length (Å)	force on H, away from its neighbour (eV/Å)	energy above the relaxed shape (eV)
CC(C)(C)C[C@@H](O)[C@H](O)c1cccs1	C13–H32	1.077	1.184	-2.880	0.172

CC(C)(C)C[C@@H](O)[C@H](O)c1cccs1

atom	x (Å)	y (Å)	z (Å)	Fx (eV/Å)	Fy (eV/Å)	Fz (eV/Å)
C1	3.022	0.178	-0.074	0.005	-0.003	0.039
C2	1.841	-0.792	-0.071	0.017	-0.002	-0.020
C3	2.253	-2.072	0.651	-0.010	-0.020	-0.028
C4	1.474	-1.116	-1.519	-0.026	0.009	0.025
C5	0.676	-0.082	0.636	-0.014	-0.035	-0.006
C6	-0.629	-0.846	0.768	0.010	-0.003	0.036
O7	-0.500	-1.792	1.816	0.005	0.011	-0.019
C8	-1.796	0.087	1.088	-0.007	0.020	0.006
O9	-2.902	-0.783	1.331	0.017	-0.008	-0.001
C10	-2.091	1.070	0.002	-0.002	0.014	0.008
C11	-2.018	2.434	0.071	0.003	-0.036	0.016
C12	-2.329	3.071	-1.160	-0.033	0.072	-0.102
C13	-2.638	2.172	-2.141	-0.714	0.490	-2.574
S14	-2.549	0.558	-1.577	-0.014	-0.009	-0.065
H15	3.886	-0.270	-0.568	-0.004	0.001	-0.002
H16	3.313	0.438	0.946	-0.003	-0.003	-0.026
H17	2.770	1.100	-0.601	0.004	0.007	-0.003
H18	1.453	-2.810	0.644	0.012	0.008	0.002
H19	2.500	-1.867	1.693	0.008	0.004	0.023
H20	3.131	-2.504	0.168	-0.013	0.007	0.005
H21	1.145	-0.220	-2.050	-0.005	0.007	-0.002
H22	0.677	-1.857	-1.579	-0.002	-0.003	-0.003
H23	2.339	-1.521	-2.043	0.021	-0.012	-0.011
H24	0.474	0.842	0.088	-0.002	0.026	-0.013
H25	0.987	0.202	1.645	0.002	0.001	0.011
H26	-0.878	-1.358	-0.169	0.005	-0.003	-0.005
H27	-1.385	-2.129	1.987	-0.009	-0.001	0.005
H28	-1.549	0.647	1.997	-0.002	-0.013	-0.014
H29	-3.675	-0.247	1.518	-0.008	0.006	-0.002
H30	-1.742	2.957	0.976	-0.004	0.005	-0.012
H31	-2.333	4.140	-1.310	0.003	-0.004	0.005
H32	-2.951	2.391	-3.262	0.760	-0.530	2.727